Computed tautomeric equilibria (isolated molecules, 298.15 K, from a machine-learned potential, ±0.017 eV)

tautomer A: tautomer B; ΔH (A to B) (eV); ΔG (A to B) (eV)
c1cc2c(nn1)NC2: C1=NNC2=NCC2=C1; 0.301; 0.289
c1cc2c(nn1)NCC2: C1=NNC2=NCCC2=C1; 0.222; 0.185
c1cc2c(nn1)NCC2: C1=CC2CCN=C2N=N1; 1.381; 1.367
c1cc2c(nn1)NCO2: C1=NNC2=NCOC2=C1; -0.159; -0.155
c1cc2c(o1)NCC2: C1=CC2CCN=C2O1; -0.022; -0.008
c1cc2c(s1)NCN2: C1=CC2NCN=C2S1; 0.064; 0.073
c1cnc2c(c1)NCN2: C1=CNC2=NCNC2=C1; 0.246; 0.234
c1n[nH]c2c1CC2: c1[nH]nc2c1CC2; -0.049; -0.045